## Conformers (calculated, gas phase, atoms numbered as in the SMILES, hydrogens last, ±0.1 kcal/mol)

### C[C@@H](c1cccnc1[Si](C)(C)C)[C@@H]1CC[C@@H]2CCCC[C@H]2C1

conformer: shape | ΔE (kcal/mol)
1: C1-C2-C3-C4 69°; N7-C8-Si9-C10 -121°; C1-C2-C13-C14 179° | 0.00
2: C1-C2-C3-C4 61°; N7-C8-Si9-C10 74°; C1-C2-C13-C14 180° | 0.96
3: C1-C2-C3-C4 25°; N7-C8-Si9-C10 -165°; C1-C2-C13-C14 56° | 1.07
4: C1-C2-C3-C4 43°; N7-C8-Si9-C10 8°; C1-C2-C13-C14 60° | 1.28
5: C1-C2-C3-C4 69°; N7-C8-Si9-C10 -3°; C1-C2-C13-C14 179° | 5.83

### C[C@@H](c1cccnc1[Si](C)(C)C)[C@@H]1CC[C@H]2CCCC[C@@H]2C1

1: C1-C2-C3-C4 70°; N7-C8-Si9-C10 116°; C1-C2-C13-C14 180°; C2 on C13 equatorial; C17 on C16 equatorial; C20 on C21 equatorial; C15 on C16 equatorial; C22 on C21 equatorial | 0.00
2: C1-C2-C3-C4 58°; N7-C8-Si9-C10 -175°; C1-C2-C13-C14 179°; C2 on C13 equatorial; C17 on C16 equatorial; C20 on C21 equatorial; C15 on C16 equatorial; C22 on C21 equatorial | 0.69
3: C1-C2-C3-C4 24°; N7-C8-Si9-C10 -45°; C1-C2-C13-C14 60°; C2 on C13 equatorial; C17 on C16 equatorial; C20 on C21 equatorial; C15 on C16 equatorial; C22 on C21 equatorial | 0.95
4: C1-C2-C3-C4 44°; N7-C8-Si9-C10 125°; C1-C2-C13-C14 64°; C2 on C13 equatorial; C17 on C16 equatorial; C20 on C21 equatorial; C15 on C16 equatorial; C22 on C21 equatorial | 1.01